Conformers (calculated, gas phase, atoms numbered as in the SMILES, hydrogens last, from a machine-learned potential, ±0.1 kcal/mol)

FC(F)(F)CCn1ccc(NCc2ncn[nH]2)n1:

conformer	shape	energy above the lowest (kcal/mol)
1	F1-C2-C5-C6 -59°; C2-C5-C6-N7 -178°; C5-C6-N7-C8 -110°; C9-C10-N11-C12 -175°; C10-N11-C12-C13 72°; hydrogen bond N17-H···N18 2.21 Å	0.00
2	F1-C2-C5-C6 -71°; C2-C5-C6-N7 62°; C5-C6-N7-C8 -121°; C9-C10-N11-C12 171°; C10-N11-C12-C13 -73°; hydrogen bond N17-H···N18 2.26 Å	0.15
3	F1-C2-C5-C6 -59°; C2-C5-C6-N7 -174°; C5-C6-N7-C8 108°; C9-C10-N11-C12 -175°; C10-N11-C12-C13 71°; hydrogen bond N17-H···N18 2.16 Å	0.40
4	F1-C2-C5-C6 -60°; C2-C5-C6-N7 177°; C5-C6-N7-C8 -103°; C9-C10-N11-C12 179°; C10-N11-C12-C13 -72°; hydrogen bond N17-H···N18 2.16 Å	0.41
5	F1-C2-C5-C6 54°; C2-C5-C6-N7 68°; C5-C6-N7-C8 -113°; C9-C10-N11-C12 156°; C10-N11-C12-C13 87°; hydrogen bond N17-H···N18 2.10 Å	0.57

FC(F)(F)N1CCC(Br)CC1:

conformer	shape	energy above the lowest (kcal/mol)
1	F1-C2-N5-C6 -64°; C2 on N5 equatorial; Br9 on C8 equatorial	0.00
2	F1-C2-N5-C6 172°; C2 on N5 axial; Br9 on C8 axial	1.27
3	F1-C2-N5-C6 68°	6.06

[N-]=[N+]=NCCF:

conformer	shape	energy above the lowest (kcal/mol)
1	N2-N3-C4-C5 -80°; N3-C4-C5-F6 67°	0.00
2	N2-N3-C4-C5 180°; N3-C4-C5-F6 180°	1.08
3	N2-N3-C4-C5 -81°; N3-C4-C5-F6 -178°	1.16
4	N2-N3-C4-C5 -64°; N3-C4-C5-F6 -65°	1.29

CCO[C@H]1C[C@H](/C=N/O)C[C@]2(S(N)(=O)=O)NCCC[C@]12O:

conformer	shape	energy above the lowest (kcal/mol)
1	C1-C2-O3-C4 -80°; C2-O3-C4-C5 130°; C5-C6-C7-N8 -3°; C7-N8-O9-H32 -180°; C10-C11-S12-N13 47°; hydrogen bond N13-H···O3 1.92 Å; hydrogen bond N16-H···O15 2.25 Å; hydrogen bond O21-H···O14 1.76 Å	0.00
2	C1-C2-O3-C4 82°; C2-O3-C4-C5 98°; C5-C6-C7-N8 118°; C7-N8-O9-H32 -179°; C10-C11-S12-N13 161°; hydrogen bond O21-H···O3 1.93 Å	0.41
3	C1-C2-O3-C4 172°; C2-O3-C4-C5 135°; C5-C6-C7-N8 -122°; C7-N8-O9-H32 178°; C10-C11-S12-N13 46°; O3 on C4 axial; C7 on C6 equatorial; S12 on C11 axial; N16 on C11 equatorial; C19 on C20 axial; O21 on C20 equatorial; C10 on C11 axial; S12 on C11 equatorial; O21 on C20 axial; C4 on C20 equatorial; hydrogen bond N13-H···O3 1.99 Å; hydrogen bond O21-H···O14 1.78 Å	1.03
4	C1-C2-O3-C4 -178°; C2-O3-C4-C5 84°; C5-C6-C7-N8 123°; C7-N8-O9-H32 -180°; C10-C11-S12-N13 -179°; hydrogen bond O21-H···O3 2.01 Å	2.72
5	C1-C2-O3-C4 176°; C2-O3-C4-C5 76°; C5-C6-C7-N8 -121°; C7-N8-O9-H32 179°; C10-C11-S12-N13 -82°; hydrogen bond O21-H···O15 1.96 Å	2.98